## Bond dissociation enthalpies (computed, gas phase, 298.15 K, machine-learned potential, ±0.5 kcal/mol)

### N#CC=CN

{"bond": "C-C", "radicals_formed": "[C]#N + [CH]=CN", "bond_dissociation_enthalpy_kcal_per_mol": 139.0}
{"bond": "C-H", "radicals_formed": "N#C[C]=CN + [H] (hydrogen atom)", "bond_dissociation_enthalpy_kcal_per_mol": 110.7}
{"bond": "C-H", "radicals_formed": "N#CC=[C]N + [H] (hydrogen atom)", "bond_dissociation_enthalpy_kcal_per_mol": 110.6}
{"bond": "C-N", "radicals_formed": "[CH]=CC#N + [NH2] (amino radical)", "bond_dissociation_enthalpy_kcal_per_mol": 110.5}
{"bond": "N-H", "radicals_formed": "N#CC=C[NH] + [H] (hydrogen atom)", "bond_dissociation_enthalpy_kcal_per_mol": 91.8}

### N#CC=C[N+](=O)[O-]

{"bond": "C-C", "radicals_formed": "[C]#N + [CH]=C[N+](=O)[O-]", "bond_dissociation_enthalpy_kcal_per_mol": 129.7}
{"bond": "C-H", "radicals_formed": "N#CC=[C][N+](=O)[O-] + [H] (hydrogen atom)", "bond_dissociation_enthalpy_kcal_per_mol": 118.8}
{"bond": "C-H", "radicals_formed": "N#C[C]=C[N+](=O)[O-] + [H] (hydrogen atom)", "bond_dissociation_enthalpy_kcal_per_mol": 109.3}
{"bond": "C-N", "radicals_formed": "[CH]=CC#N + O=[N+][O-]", "bond_dissociation_enthalpy_kcal_per_mol": 68.8}

### N#CC=Cc1ccc(C(F)(F)F)cc1

{"bond": "C-C", "radicals_formed": "[C]#N + [CH]=Cc1ccc(C(F)(F)F)cc1", "bond_dissociation_enthalpy_kcal_per_mol": 131.6}
{"bond": "C-C", "radicals_formed": "[CH]=CC#N + FC(F)(F)c1cc[c]cc1", "bond_dissociation_enthalpy_kcal_per_mol": 119.1}
{"bond": "C-F", "radicals_formed": "N#CC=Cc1ccc([C](F)F)cc1 + [F] (fluorine atom)", "bond_dissociation_enthalpy_kcal_per_mol": 116.1}
{"bond": "C-H", "radicals_formed": "N#CC=Cc1c[c]c(C(F)(F)F)cc1 + [H] (hydrogen atom)", "bond_dissociation_enthalpy_kcal_per_mol": 114.4}
{"bond": "C-H", "radicals_formed": "N#CC=Cc1[c]cc(C(F)(F)F)cc1 + [H] (hydrogen atom)", "bond_dissociation_enthalpy_kcal_per_mol": 112.7}
{"bond": "C-C", "radicals_formed": "N#CC=Cc1cc[c]cc1 + F[C](F)F", "bond_dissociation_enthalpy_kcal_per_mol": 109.9}
{"bond": "C-H", "radicals_formed": "N#C[C]=Cc1ccc(C(F)(F)F)cc1 + [H] (hydrogen atom)", "bond_dissociation_enthalpy_kcal_per_mol": 106.4}
{"bond": "C-H", "radicals_formed": "N#CC=[C]c1ccc(C(F)(F)F)cc1 + [H] (hydrogen atom)", "bond_dissociation_enthalpy_kcal_per_mol": 106.4}

### N#CC=Cc1ccco1

{"bond": "C-C", "radicals_formed": "[C]#N + [CH]=Cc1ccco1", "bond_dissociation_enthalpy_kcal_per_mol": 134.7}
{"bond": "C-C", "radicals_formed": "[CH]=CC#N + [c]1ccco1", "bond_dissociation_enthalpy_kcal_per_mol": 130.3}
{"bond": "C-H", "radicals_formed": "N#CC=Cc1c[c]co1 + [H] (hydrogen atom)", "bond_dissociation_enthalpy_kcal_per_mol": 120.4}
{"bond": "C-H", "radicals_formed": "N#CC=Cc1[c]cco1 + [H] (hydrogen atom)", "bond_dissociation_enthalpy_kcal_per_mol": 120.4}
{"bond": "C-H", "radicals_formed": "N#CC=Cc1cc[c]o1 + [H] (hydrogen atom)", "bond_dissociation_enthalpy_kcal_per_mol": 120.2}
{"bond": "C-H", "radicals_formed": "N#CC=[C]c1ccco1 + [H] (hydrogen atom)", "bond_dissociation_enthalpy_kcal_per_mol": 112.5}
{"bond": "C-H", "radicals_formed": "N#C[C]=Cc1ccco1 + [H] (hydrogen atom)", "bond_dissociation_enthalpy_kcal_per_mol": 108.6}

### N#CC=Cc1ccncc1

{"bond": "C-C", "radicals_formed": "[C]#N + [CH]=Cc1ccncc1", "bond_dissociation_enthalpy_kcal_per_mol": 131.6}
{"bond": "C-C", "radicals_formed": "[CH]=CC#N + [c]1ccncc1", "bond_dissociation_enthalpy_kcal_per_mol": 118.0}
{"bond": "C-H", "radicals_formed": "N#CC=Cc1[c]cncc1 + [H] (hydrogen atom)", "bond_dissociation_enthalpy_kcal_per_mol": 112.7}
{"bond": "C-H", "radicals_formed": "N#CC=Cc1c[c]ncc1 + [H] (hydrogen atom)", "bond_dissociation_enthalpy_kcal_per_mol": 108.0}
{"bond": "C-H", "radicals_formed": "N#CC=[C]c1ccncc1 + [H] (hydrogen atom)", "bond_dissociation_enthalpy_kcal_per_mol": 107.1}
{"bond": "C-H", "radicals_formed": "N#C[C]=Cc1ccncc1 + [H] (hydrogen atom)", "bond_dissociation_enthalpy_kcal_per_mol": 106.5}

### N#CCC=CC(F)(F)F

{"bond": "C-F", "radicals_formed": "N#CCC=C[C](F)F + [F] (fluorine atom)", "bond_dissociation_enthalpy_kcal_per_mol": 115.9}
{"bond": "C-H", "radicals_formed": "N#CCC=[C]C(F)(F)F + [H] (hydrogen atom)", "bond_dissociation_enthalpy_kcal_per_mol": 115.5}
{"bond": "C-H", "radicals_formed": "N#CC[C]=CC(F)(F)F + [H] (hydrogen atom)", "bond_dissociation_enthalpy_kcal_per_mol": 112.1}
{"bond": "C-C", "radicals_formed": "[CH]=CCC#N + F[C](F)F", "bond_dissociation_enthalpy_kcal_per_mol": 109.8}
{"bond": "C-C", "radicals_formed": "[C]#N + [CH2]C=CC(F)(F)F", "bond_dissociation_enthalpy_kcal_per_mol": 105.0}
{"bond": "C-C", "radicals_formed": "[CH2]C#N + [CH]=CC(F)(F)F", "bond_dissociation_enthalpy_kcal_per_mol": 94.9}
{"bond": "C-H", "radicals_formed": "N#C[CH]C=CC(F)(F)F + [H] (hydrogen atom)", "bond_dissociation_enthalpy_kcal_per_mol": 82.9}

### N#CCC=Cc1ccc(C#N)cc1

{"bond": "C-C", "radicals_formed": "N#CCC=Cc1cc[c]cc1 + [C]#N", "bond_dissociation_enthalpy_kcal_per_mol": 133.9}
{"bond": "C-C", "radicals_formed": "[CH]=CCC#N + N#Cc1cc[c]cc1", "bond_dissociation_enthalpy_kcal_per_mol": 117.9}
{"bond": "C-H", "radicals_formed": "N#CCC=Cc1c[c]c(C#N)cc1 + [H] (hydrogen atom)", "bond_dissociation_enthalpy_kcal_per_mol": 114.7}
{"bond": "C-H", "radicals_formed": "N#CCC=Cc1[c]cc(C#N)cc1 + [H] (hydrogen atom)", "bond_dissociation_enthalpy_kcal_per_mol": 112.4}
{"bond": "C-H", "radicals_formed": "N#CC[C]=Cc1ccc(C#N)cc1 + [H] (hydrogen atom)", "bond_dissociation_enthalpy_kcal_per_mol": 110.1}
{"bond": "C-H", "radicals_formed": "N#CCC=[C]c1ccc(C#N)cc1 + [H] (hydrogen atom)", "bond_dissociation_enthalpy_kcal_per_mol": 104.3}
{"bond": "C-C", "radicals_formed": "[C]#N + [CH2]C=Cc1ccc(C#N)cc1", "bond_dissociation_enthalpy_kcal_per_mol": 100.3}
{"bond": "C-C", "radicals_formed": "[CH2]C#N + [CH]=Cc1ccc(C#N)cc1", "bond_dissociation_enthalpy_kcal_per_mol": 93.7}
{"bond": "C-H", "radicals_formed": "N#C[CH]C=Cc1ccc(C#N)cc1 + [H] (hydrogen atom)", "bond_dissociation_enthalpy_kcal_per_mol": 77.6}